Computed geometry and vibrations (gas phase, Å, at the energy minimum)

O=C(c1ccncc1)c1nc(O)c[nH]1, C9H7N3O2:

Harmonic vibrations (cm^-1): 12, 60, 112, 136, 183, 231, 307, 340, 345, 382, 397, 438, 458, 582, 631, 675, 678, 683, 686, 733, 735, 752, 775, 865, 906, 928, 999, 1007, 1013, 1032, 1037, 1091, 1102, 1110, 1173, 1227, 1244, 1256, 1312, 1358, 1368, 1434, 1447, 1483, 1525, 1538, 1601, 1636, 1642, 1690, 3178, 3181, 3220, 3239, 3300, 3646, 3829
Zero-point energy: 406 kJ/mol
Entropy at 298.15 K (vibrations below 60 cm^-1 counted as 60): 437.1 J/(mol K)
Rotational constants (GHz): 1.617, 0.407, 0.325

21
O=C(c1ccncc1)c1nc(O)c[nH]1 C9H7N3O2
C 3.306 -0.537 1.139
C -0.957 0.563 -0.755
C 2.265 -1.248 1.697
H -3.610 1.626 -2.561
H -1.134 1.895 -2.430
C -3.038 1.102 -1.806
N 1.082 -0.913 1.142
C -1.662 1.255 -1.739
H 4.363 -0.542 1.326
N -3.740 0.323 -0.975
H 1.483 -2.494 2.849
H 3.130 0.922 -0.420
C -3.054 -0.331 -0.037
H -3.636 -0.957 0.626
O 1.071 1.542 -1.466
C 1.377 0.012 0.230
C 0.522 0.753 -0.709
O 2.370 -2.169 2.673
C -1.673 -0.251 0.118
N 2.706 0.258 0.206
H -1.171 -0.809 0.892

COCN(C=O)CN(C)C, C6H14N2O2:

Harmonic vibrations (cm^-1): 52, 59, 79, 82, 142, 193, 236, 249, 261, 278, 296, 357, 400, 414, 447, 488, 587, 718, 873, 911, 953, 1023, 1042, 1058, 1071, 1072, 1124, 1144, 1179, 1184, 1219, 1225, 1280, 1312, 1317, 1345, 1411, 1427, 1437, 1445, 1467, 1472, 1481, 1493, 1498, 1501, 1506, 1507, 1512, 1520, 1520, 1757, 2952, 2966, 2978, 3005, 3010, 3023, 3071, 3080, 3090, 3091, 3128, 3134, 3138, 3152
Zero-point energy: 553 kJ/mol
Entropy at 298.15 K (vibrations below 60 cm^-1 counted as 60): 449.5 J/(mol K)
Rotational constants (GHz): 1.773, 0.908, 0.683

24
COCN(C=O)CN(C)C C6H14N2O2
H 2.333 2.404 -1.561
C -0.429 -1.538 -0.608
H -1.225 -3.592 0.796
C -1.888 -0.133 0.754
H 0.172 1.170 1.266
H -0.004 2.770 -1.997
H 0.122 -1.247 -1.498
H 2.137 2.594 0.190
H -0.265 3.054 -0.260
H -1.399 -1.963 -0.887
H 1.311 -0.079 0.697
C 0.445 0.524 0.424
N 0.773 1.270 -0.776
H -2.617 -0.919 0.503
H 2.835 1.102 -0.478
H -1.214 1.831 -1.117
C -0.230 2.288 -1.048
O 0.364 -2.496 0.041
C -0.299 -3.112 1.127
H -0.535 -2.393 1.915
C 2.086 1.876 -0.642
H 0.374 -3.866 1.522
O -2.173 0.821 1.447
N -0.672 -0.367 0.192

CS(=O)(=O)[C@@](O)(c1nnsn1)c1ccoc1C(N)=O, C8H8N4O5S2:

Harmonic vibrations (cm^-1): 23, 31, 59, 68, 90, 94, 123, 168, 176, 204, 224, 243, 269, 285, 297, 300, 313, 325, 365, 368, 459, 486, 511, 538, 549, 563, 574, 624, 630, 657, 703, 747, 761, 770, 790, 797, 817, 867, 878, 882, 898, 912, 978, 988, 1021, 1088, 1102, 1128, 1148, 1166, 1176, 1209, 1237, 1294, 1335, 1348, 1364, 1390, 1446, 1449, 1471, 1483, 1535, 1549, 1616, 1656, 1726, 3070, 3177, 3204, 3216, 3282, 3301, 3611, 3751
Zero-point energy: 472 kJ/mol
Entropy at 298.15 K (vibrations below 60 cm^-1 counted as 60): 563.2 J/(mol K)
Rotational constants (GHz): 0.511, 0.265, 0.229

27
CS(=O)(=O)[C@@](O)(c1nnsn1)c1ccoc1C(N)=O C8H8N4O5S2
C -2.780 -0.640 -1.146
H 2.971 -0.624 1.430
C 3.037 -1.031 0.427
N 2.771 2.095 -2.537
C -1.779 0.253 2.139
H -3.632 -0.993 -1.696
S 1.401 -1.297 -0.177
N 2.489 1.371 -1.507
O 0.692 -2.058 0.812
H -3.726 -0.372 2.280
H -1.064 -0.466 -2.467
H -2.953 0.087 3.771
S 1.362 2.502 -3.306
H 0.410 0.907 1.689
O 1.026 1.092 0.935
C 0.615 0.404 -0.191
N 0.369 1.729 -2.293
H 3.483 -2.023 0.433
N -2.935 -0.004 2.773
O 1.451 -1.754 -1.539
O -2.980 -0.404 0.174
C -0.850 0.098 -0.304
H 3.563 -0.360 -0.243
O -0.779 0.646 2.735
C -1.504 -0.360 -1.494
C -1.795 0.031 0.685
C 1.139 1.171 -1.383

O=CC(=O)[C@@H](Cl)C(=O)Nc1ncsn1, C6H4ClN3O3S:

Harmonic vibrations (cm^-1): 40, 55, 66, 91, 112, 123, 150, 167, 196, 263, 287, 298, 414, 486, 500, 547, 579, 598, 615, 654, 669, 750, 778, 838, 864, 878, 882, 908, 938, 1001, 1058, 1160, 1206, 1240, 1305, 1307, 1358, 1366, 1421, 1540, 1579, 1773, 1779, 1794, 2984, 3132, 3237, 3608
Zero-point energy: 285 kJ/mol
Entropy at 298.15 K (vibrations below 60 cm^-1 counted as 60): 485.9 J/(mol K)
Rotational constants (GHz): 0.905, 0.427, 0.328

18
O=CC(=O)[C@@H](Cl)C(=O)Nc1ncsn1 C6H4ClN3O3S
N -0.456 -0.666 1.503
O -1.759 1.282 -0.706
H -0.473 2.002 -2.802
C 0.393 -3.303 -0.519
H 1.230 1.224 0.446
H -0.902 -1.195 2.236
C -0.446 0.701 1.722
N -0.108 -2.772 0.563
H 0.429 -4.366 -0.699
S 0.991 -2.144 -1.612
Cl 0.288 3.248 1.154
O -0.930 1.150 2.728
N 0.568 -0.895 -0.623
C 0.214 1.554 0.647
C 0.017 -1.414 0.450
C 0.171 1.932 -1.912
C -0.584 1.541 -0.647
O 1.358 2.120 -1.930

N#CCSc1ccc([N+](=O)[O-])c([N+](=O)[O-])c1, C8H5N3O4S:

Harmonic vibrations (cm^-1): 20, 34, 45, 76, 95, 122, 143, 168, 184, 204, 270, 316, 340, 355, 377, 394, 439, 502, 515, 594, 626, 671, 695, 721, 749, 771, 778, 856, 862, 889, 908, 928, 948, 991, 1090, 1124, 1176, 1186, 1206, 1264, 1281, 1318, 1384, 1395, 1422, 1458, 1510, 1601, 1605, 1634, 1642, 2294, 3078, 3136, 3214, 3217, 3227
Zero-point energy: 347 kJ/mol
Entropy at 298.15 K (vibrations below 60 cm^-1 counted as 60): 511.0 J/(mol K)
Rotational constants (GHz): 0.837, 0.304, 0.257

21
N#CCSc1ccc([N+](=O)[O-])c([N+](=O)[O-])c1 C8H5N3O4S
C 0.344 0.664 0.988
O -2.418 2.202 -1.742
O 0.095 3.413 0.607
H 3.962 -1.918 0.621
N 2.110 -2.696 -1.836
C -0.441 -1.458 0.141
C 2.557 -2.153 -0.918
C 3.050 -1.447 0.258
C 0.493 -0.717 0.862
C -1.644 0.551 -0.360
H -0.320 -2.527 0.048
H 1.043 1.253 1.564
O -3.811 0.659 -1.094
O -2.043 3.097 0.867
C -1.512 -0.821 -0.476
C -0.729 1.287 0.379
N -2.719 1.200 -1.115
H 3.267 -0.412 0.006
N -0.910 2.721 0.622
H -2.236 -1.370 -1.058
S 1.865 -1.527 1.638

O=[N+]([O-])C1=C[C@@H]1[SiH3], C3H5NO2Si:

Harmonic vibrations (cm^-1): 38, 83, 93, 193, 253, 288, 445, 553, 608, 665, 689, 762, 786, 801, 918, 942, 955, 969, 977, 1056, 1227, 1315, 1368, 1582, 1805, 2252, 2258, 2268, 3071, 3312
Zero-point energy: 195 kJ/mol
Entropy at 298.15 K (vibrations below 60 cm^-1 counted as 60): 374.7 J/(mol K)
Rotational constants (GHz): 4.682, 1.288, 1.092

12
O=[N+]([O-])C1=C[C@@H]1[SiH3] C3H5NO2Si
H 1.058 1.519 0.145
C -0.789 0.505 -0.469
O -2.320 0.623 1.187
H 2.847 -1.030 0.439
H 0.701 -2.132 0.464
Si 1.433 -0.909 0.844
O -3.017 0.524 -0.879
H 1.370 -0.709 2.303
C 0.011 0.346 -1.462
C 0.640 0.532 -0.049
N -2.145 0.556 -0.022
H 0.210 0.175 -2.502